## Reaction enthalpies from bond strengths (computed, gas phase, 298.15 K, bond dissociation enthalpies in kJ/mol, from a machine-learned potential, ±3 kJ/mol)

NCC1CCCCC1c1ccccc1 + BrBr -> Brc1ccccc1 + NCC1CCCCC1Br
Broken: C-C in NCC1CCCCC1c1ccccc1 427.7, Br-Br in BrBr 192.5
Formed: C-Br in Brc1ccccc1 343.3, C-Br in NCC1CCCCC1Br 304.3
ΔH = 620.2 - 647.6 = -27.4 kJ/mol

CN(C)c1nc2ccc(CN)cc2[nH]1 + OO -> CN(C)c1nc2ccc(O)cc2[nH]1 + NCO
Broken: C-C in CN(C)c1nc2ccc(CN)cc2[nH]1 400.2, O-O in OO 209.5
Formed: C-O in CN(C)c1nc2ccc(O)cc2[nH]1 462.9, C-O in NCO 386.6
ΔH = 609.7 - 849.5 = -239.8 kJ/mol